**Computed geometry (isolated molecules, Å, at the energy minimum)**

28
C13H14O
H -2.709 2.276 -3.053
C -0.946 -0.208 -0.584
H -0.375 2.665 -2.450
C -2.003 -0.790 -1.517
H 3.372 0.624 3.686
C 0.849 -0.800 1.098
C -2.841 0.286 -2.166
C 1.311 0.186 3.262
H 2.567 -1.117 -0.143
H -1.459 0.366 0.196
H -1.506 -1.345 -2.322
C 0.411 -0.325 2.336
H 0.955 0.543 4.218
C -0.059 0.761 -1.357
C -2.141 1.541 -2.501
H -0.644 -0.365 2.578
H 0.605 1.295 -0.676
C 3.118 -0.237 1.735
C 2.212 -0.748 0.811
H 0.379 -1.898 -0.674
O -4.018 0.122 -2.427
C -0.142 -1.319 0.093
H -0.840 -1.999 0.587
H 4.172 -0.209 1.496
H -2.669 -1.482 -1.003
C -0.863 1.745 -2.152
C 2.670 0.232 2.964
H 0.593 0.199 -2.037
SMILES: O=C1C=CC[C@H](Cc2ccccc2)C1